# Calculated geometry (gas phase, Å, at the energy minimum)

## C[C@H](CC(F)F)[C@]1(/C=N\c2nnno2)CSCO1, C9H12F2N4O2S

30
C[C@H](CC(F)F)[C@]1(/C=N\c2nnno2)CSCO1 C9H12F2N4O2S
N -2.145 -0.937 0.366
N -2.172 -1.433 -3.050
H 0.754 3.017 -0.413
C 1.277 -0.445 1.577
N -2.226 -2.620 -2.676
H -1.591 2.510 0.592
H -1.299 -0.170 2.011
C 0.680 -2.657 0.358
H -0.431 0.970 -1.097
H -0.262 -3.202 0.425
H 1.597 -0.084 -2.008
H 1.435 -3.266 -0.129
H 1.750 1.674 -1.990
C 0.282 -0.345 0.428
H 0.981 0.167 2.426
H 1.421 2.224 1.001
C -1.133 -0.476 0.985
O 0.540 -1.473 -0.403
O -2.181 -2.604 -1.239
C 0.451 0.916 -0.457
H 2.596 0.706 -0.788
S 1.198 -2.185 2.052
F -0.700 2.043 2.310
C 1.674 0.786 -1.364
N -2.083 -0.547 -2.005
F -0.540 4.003 1.375
C -2.077 -1.319 -0.954
H 2.277 -0.167 1.251
C -0.641 2.679 1.099
C 0.567 2.232 0.320

Rotational constants (GHz): 0.503, 0.311, 0.244

## C[C@H](CC(F)F)[C@@]1(/C=N/c2nnno2)CSCO1, C9H12F2N4O2S

30
C[C@H](CC(F)F)[C@@]1(/C=N/c2nnno2)CSCO1 C9H12F2N4O2S
F 2.476 -2.021 -2.180
C -0.101 2.359 -1.251
C 0.919 -1.480 1.460
H -1.169 2.288 -1.470
H 1.381 -2.466 1.450
N -2.038 0.122 0.949
C 2.489 -0.610 -0.304
C 2.778 -0.753 -1.774
F 4.111 -0.582 -1.985
O -4.006 -0.842 1.694
C 1.023 -0.852 0.073
H 0.399 2.962 -2.002
H 0.600 -1.551 -0.654
H 1.518 1.387 1.419
N -5.326 -0.975 1.174
C 0.477 1.440 1.114
H 2.823 0.380 0.007
H 1.440 -0.875 2.202
H 3.118 -1.343 0.204
H -1.623 -0.282 -1.044
H 2.238 -0.061 -2.413
C -3.359 -0.209 0.731
O 0.499 1.083 -1.239
C 0.188 0.441 -0.007
N -4.105 0.075 -0.296
H -0.170 1.257 1.968
N -5.331 -0.437 0.046
H -0.115 -1.592 1.782
C -1.272 0.062 -0.067
S 0.137 3.077 0.413

Rotational constants (GHz): 0.601, 0.200, 0.175

## C[C@H](CC(F)F)[C@@]1(/C=N\c2nnno2)CSCO1, C9H12F2N4O2S

30
C[C@H](CC(F)F)[C@@]1(/C=N\c2nnno2)CSCO1 C9H12F2N4O2S
H 1.091 -1.883 1.717
C 2.583 1.723 0.159
F 2.862 3.051 0.231
C -0.701 -0.168 0.433
C 0.818 -0.015 0.626
H 1.205 1.813 1.754
H -1.586 -0.204 2.429
H -2.605 1.769 -1.198
C -0.594 -1.778 -1.981
C 1.304 -0.820 1.830
N -0.666 -1.145 -4.049
N -1.034 -2.321 -0.796
O -1.057 0.539 -0.747
O -1.478 -1.566 -2.938
C 1.213 1.462 0.721
H 2.378 -0.708 1.941
N 0.640 -1.582 -2.354
C -1.065 -1.639 0.276
H 0.523 2.076 0.142
C -1.548 0.433 1.549
C -2.457 0.752 -0.845
S -3.193 0.511 0.813
H -1.389 -2.167 1.169
H -1.184 1.420 1.826
H 2.696 1.407 -0.878
N 0.516 -1.180 -3.660
H 1.266 -0.436 -0.278
H -2.915 0.041 -1.531
F 3.541 1.083 0.889
H 0.836 -0.469 2.751

Rotational constants (GHz): 0.455, 0.307, 0.231

## N#CCC/C(S)=N/O, C4H6N2OS

14
N#CCC/C(S)=N/O C4H6N2OS
H 3.067 -0.792 -1.868
H -0.677 0.551 1.768
O 2.646 -0.045 -1.437
C -2.340 -0.677 1.518
H -0.308 -1.146 1.490
N 1.352 -0.524 -1.200
C -0.800 -0.062 -0.314
N -3.440 -0.945 1.749
H -1.028 -0.964 -0.877
C 0.603 0.351 -0.644
H 2.331 1.878 -0.557
S 1.049 1.985 -0.193
H -1.495 0.719 -0.624
C -0.960 -0.328 1.189

Rotational constants (GHz): 3.740, 0.795, 0.687

## N#Cc1cnccc1F, C6H3FN2

12
N#Cc1cnccc1F C6H3FN2
C 1.856 1.249 0.737
F 0.482 -0.708 2.179
H -1.524 -1.857 0.983
C -1.386 -0.764 -0.881
H -2.226 -1.266 -1.342
C 0.072 -0.431 0.950
N -0.777 0.164 -1.625
N 2.768 1.834 1.145
H 0.749 1.546 -1.685
C 0.734 0.540 0.209
C 0.258 0.795 -1.082
C -1.006 -1.103 0.412

Rotational constants (GHz): 2.963, 1.544, 1.015

## CSCOC(=O)/C=C\C(N)=O, C6H9NO3S

20
CSCOC(=O)/C=C\C(N)=O C6H9NO3S
O -0.195 -0.822 -1.145
H 4.225 0.675 1.523
O 0.551 1.163 -0.417
H -3.259 0.237 1.441
H 2.641 1.465 1.521
H 3.931 2.035 0.426
H 1.501 0.446 -2.116
C -3.085 -1.586 0.378
H 2.130 1.950 -1.377
O -4.121 -1.952 0.914
C -0.346 0.161 -0.456
C -1.478 0.491 0.435
H -1.543 -2.006 -0.919
H -1.381 1.464 0.895
C 1.744 0.953 -1.187
C -2.568 -0.227 0.749
N -2.407 -2.331 -0.511
S 2.960 -0.039 -0.336
H -2.779 -3.240 -0.718
C 3.481 1.165 0.900

Rotational constants (GHz): 2.500, 0.382, 0.366